## Reaction enthalpies from bond strengths, calculated (isolated molecules, 298.15 K, bond dissociation enthalpies in kJ/mol, from a machine-learned potential, ±2 kJ/mol)

C=CC1CCOCC1 + ClCl (chlorine) -> C=CC1CCOC(Cl)C1 + Cl (hydrogen chloride)
Broken: C-H in C=CC1CCOCC1 408, Cl-Cl in ClCl (chlorine) 242
Formed: C-Cl in C=CC1CCOC(Cl)C1 350, H-Cl in Cl (hydrogen chloride) 431
ΔH = 650 - 781 = -131 kJ/mol

CCc1ncc(C(C)=O)cn1 + [H][H] (hydrogen) -> CC=O (acetaldehyde) + CCc1ncccn1
Broken: C-C in CCc1ncc(C(C)=O)cn1 413, H-H in [H][H] (hydrogen) 435
Formed: C-H in CC=O (acetaldehyde) 373, C-H in CCc1ncccn1 479
ΔH = 848 - 852 = -4 kJ/mol

CCOC(=O)CCc1ccccc1 + OO (hydrogen peroxide) -> CCO (ethanol) + O=C(CCc1ccccc1)OO
Broken: C-O in CCOC(=O)CCc1ccccc1 377, O-O in OO (hydrogen peroxide) 210
Formed: C-O in CCO (ethanol) 393, O-O in O=C(CCc1ccccc1)OO 194
ΔH = 587 - 587 = 0 kJ/mol

C#CC1COCC(Cl)C1 + C (methane) -> C#CC (propyne) + ClC1CCCOC1
Broken: C-C in C#CC1COCC(Cl)C1 523, C-H in C (methane) 438
Formed: C-C in C#CC (propyne) 528, C-H in ClC1CCCOC1 420
ΔH = 961 - 948 = 13 kJ/mol